Tautomeric equilibria (calculated, isolated molecules, 298.15 K, machine-learned potential, ±0.4 kcal/mol)

{"tautomer_a": "C#CCOC(O)=C(O)C1CC1", "tautomer_b": "C#CCOC(=O)C(O)C1CC1", "delta_h_a_to_b_kcal_per_mol": -25.3, "delta_g_a_to_b_kcal_per_mol": -25.4, "b_at_equilibrium": ">99"}
{"tautomer_a": "C#CCOC(O)C(O)=C1CC1", "tautomer_b": "C#CCOC(=O)C(O)C1CC1", "delta_h_a_to_b_kcal_per_mol": -33.8, "delta_g_a_to_b_kcal_per_mol": -33.5, "b_at_equilibrium": ">99"}
{"tautomer_a": "C#CCOC(O)C(=O)C1CC1", "tautomer_b": "C#CCOC(=O)C(O)C1CC1", "delta_h_a_to_b_kcal_per_mol": -10.6, "delta_g_a_to_b_kcal_per_mol": -10.4, "b_at_equilibrium": ">99"}
{"tautomer_a": "CC(O)=C1CCOC1=O", "tautomer_b": "CC(=O)C1CCOC1=O", "delta_h_a_to_b_kcal_per_mol": -0.6, "delta_g_a_to_b_kcal_per_mol": -0.9, "b_at_equilibrium": 82}
{"tautomer_a": "CC(=O)C1=C(O)OCC1", "tautomer_b": "CC(=O)C1CCOC1=O", "delta_h_a_to_b_kcal_per_mol": -8.9, "delta_g_a_to_b_kcal_per_mol": -8.8, "b_at_equilibrium": ">99"}
{"tautomer_a": "C=C(O)C1=C(O)OCC1", "tautomer_b": "CC(=O)C1CCOC1=O", "delta_h_a_to_b_kcal_per_mol": -28.3, "delta_g_a_to_b_kcal_per_mol": -28.7, "b_at_equilibrium": ">99"}
{"tautomer_a": "C=C(O)C1CCOC1=O", "tautomer_b": "CC(=O)C1CCOC1=O", "delta_h_a_to_b_kcal_per_mol": -12.4, "delta_g_a_to_b_kcal_per_mol": -13.2, "b_at_equilibrium": ">99"}
{"tautomer_a": "OC(O)=CC1CN1c1ccc(Cl)cc1", "tautomer_b": "O=C(O)CC1CN1c1ccc(Cl)cc1", "delta_h_a_to_b_kcal_per_mol": -19.4, "delta_g_a_to_b_kcal_per_mol": -19.9, "b_at_equilibrium": ">99"}